Bond strengths of NC(=O)c1ncsn1, computed (gas phase, 298.15 K, from a machine-learned potential, ±1.9 kJ/mol):

bond	radicals formed	bond dissociation enthalpy (kJ/mol)
C-C	N[C]=O + [c]1ncsn1	421.1
C-N	[NH2] + O=[C]c1ncsn1	431.9
C-H	NC(=O)c1n[c]sn1 + [H]	472.7
N-H	[NH]C(=O)c1ncsn1 + [H]	485.3